Conformers (computed, gas phase, atoms numbered as in the SMILES, hydrogens last, ±0.4 kJ/mol):

**C=Cc1cccc(/C=C\C2CC2)c1**

conformer: shape | relative energy (kJ/mol)
1: C1-C2-C3-C4 5°; C6-C7-C8-C9 -38°; C8-C9-C10-C11 133° | 0.00
2: C1-C2-C3-C4 -170°; C6-C7-C8-C9 40°; C8-C9-C10-C11 158° | 0.08
3: C1-C2-C3-C4 10°; C6-C7-C8-C9 38°; C8-C9-C10-C11 159° | 0.15
4: C1-C2-C3-C4 -167°; C6-C7-C8-C9 150°; C8-C9-C10-C11 -48° | 4.90
5: C1-C2-C3-C4 9°; C6-C7-C8-C9 150°; C8-C9-C10-C11 -47° | 5.90

**Cc1ccc(/C=C/OCc2ccco2)cc1**

1: C4-C5-C6-C7 -26°; C6-C7-O8-C9 -1°; C7-O8-C9-C10 71°; O8-C9-C10-C11 44° | 0.00
2: C4-C5-C6-C7 -20°; C6-C7-O8-C9 0°; C7-O8-C9-C10 -179°; O8-C9-C10-C11 8° | 0.63
3: C4-C5-C6-C7 -18°; C6-C7-O8-C9 -169°; C7-O8-C9-C10 74°; O8-C9-C10-C11 98° | 2.62
4: C4-C5-C6-C7 15°; C6-C7-O8-C9 -165°; C7-O8-C9-C10 72°; O8-C9-C10-C11 97° | 2.72
5: C4-C5-C6-C7 161°; C6-C7-O8-C9 169°; C7-O8-C9-C10 -72°; O8-C9-C10-C11 -9° | 4.39

**Cc1ccc(/C=C\OCc2ccco2)cc1**

1: C4-C5-C6-C7 -179°; C6-C7-O8-C9 166°; C7-O8-C9-C10 -71°; O8-C9-C10-C11 107° | 0.00
2: C4-C5-C6-C7 1°; C6-C7-O8-C9 173°; C7-O8-C9-C10 66°; O8-C9-C10-C11 -113° | 0.04
3: C4-C5-C6-C7 179°; C6-C7-O8-C9 174°; C7-O8-C9-C10 -75°; O8-C9-C10-C11 -94° | 0.33
4: C4-C5-C6-C7 -7°; C6-C7-O8-C9 -164°; C7-O8-C9-C10 75°; O8-C9-C10-C11 6° | 0.96
5: C4-C5-C6-C7 179°; C6-C7-O8-C9 169°; C7-O8-C9-C10 -76°; O8-C9-C10-C11 -5° | 0.99

**C#CC[C@@H](N)C(=O)OC**

1: C2-C3-C4-N5 -65°; C3-C4-N5-H14 174°; C3-C4-C6-O7 -128°; C4-C6-O8-C9 179° | 0.00
2: C2-C3-C4-N5 59°; C3-C4-N5-H14 -46°; C3-C4-C6-O7 -90°; C4-C6-O8-C9 -177° | 3.53
3: C2-C3-C4-N5 -61°; C3-C4-N5-H14 59°; C3-C4-C6-O7 48°; C4-C6-O8-C9 -179° | 4.61
4: C2-C3-C4-N5 63°; C3-C4-N5-H14 -61°; C3-C4-C6-O7 12°; C4-C6-O8-C9 -180° | 4.83
5: C2-C3-C4-N5 -61°; C3-C4-N5-H14 -38°; C3-C4-C6-O7 -109°; C4-C6-O8-C9 -177° | 7.00

**CN(C)CC(=O)OCC(=O)O**

1: C1-N2-C4-C5 66°; N2-C4-C5-O6 0°; C4-C5-O7-C8 -174°; C5-O7-C8-C9 73°; O7-C8-C9-O10 3° | 0.00
2: C1-N2-C4-C5 -167°; N2-C4-C5-O6 1°; C4-C5-O7-C8 175°; C5-O7-C8-C9 -73°; O7-C8-C9-O10 -4° | 2.23
3: C1-N2-C4-C5 -65°; N2-C4-C5-O6 142°; C4-C5-O7-C8 179°; C5-O7-C8-C9 -75°; O7-C8-C9-O10 -5° | 2.79
4: C1-N2-C4-C5 62°; N2-C4-C5-O6 77°; C4-C5-O7-C8 -178°; C5-O7-C8-C9 74°; O7-C8-C9-O10 4° | 5.18
5: C1-N2-C4-C5 -71°; N2-C4-C5-O6 0°; C4-C5-O7-C8 -179°; C5-O7-C8-C9 71°; O7-C8-C9-O10 -170° | 6.39

**CC(=O)O[C@@H](CO)c1ccc(F)cc1**

1: C1-C2-O4-C5 177°; C2-O4-C5-C6 160°; O4-C5-C6-O7 -61°; C5-C6-O7-H21 58°; O4-C5-C8-C9 -54° | 0.00
2: C1-C2-O4-C5 177°; C2-O4-C5-C6 160°; O4-C5-C6-O7 -179°; C5-C6-O7-H21 -62°; O4-C5-C8-C9 129° | 3.44
3: C1-C2-O4-C5 172°; C2-O4-C5-C6 81°; O4-C5-C6-O7 -83°; C5-C6-O7-H21 31°; O4-C5-C8-C9 -42°; hydrogen bond O7-H···O3 1.90 Å | 4.09
4: C1-C2-O4-C5 180°; C2-O4-C5-C6 155°; O4-C5-C6-O7 -67°; C5-C6-O7-H21 174°; O4-C5-C8-C9 126° | 8.27